Relaxed molecules, calculated positions (Å). Atoms in no particular order

H1: at (-2.403, -0.057, -2.082)
C2: at (-1.937, -0.240, -1.124)
C3: at (-0.749, -0.834, -1.035)
H4: at (0.667, 1.446, -0.653)
C5: at (1.024, 1.199, 0.346)
Br6: at (2.578, -0.835, -0.829)
H7: at (-0.734, -0.864, 1.091)
N8: at (-0.745, 2.003, 2.104)
H9: at (1.966, 1.717, 0.511)
H10: at (0.185, -2.171, 0.350)
C11: at (-0.062, -1.112, 0.266)
C12: at (0.041, 1.670, 1.324)
H13: at (1.660, -0.554, 1.434)
H14: at (-2.476, 0.076, -0.239)
C15: at (1.218, -0.310, 0.472)
H16: at (-0.229, -1.135, -1.937)

Bonds of each atom but hydrogen, with their lengths:
C2: H1 1.081, C3 1.331, H14 1.083
C3: C2 1.331, C11 1.497, H16 1.084
C5: H4 1.089, H9 1.088, C12 1.464, C15 1.527
Br6: C15 1.954
N8: C12 1.156
C11: C3 1.497, H7 1.093, H10 1.091, C15 1.524
C12: C5 1.464, N8 1.156
C15: C5 1.527, Br6 1.954, C11 1.524, H13 1.086

Double bond: C2=C3
Triple bond: N8#C12

SMILES: C=CC[C@@H](Br)CC#N

Atoms in the order of the SMILES: C2, C3, C11, C15, Br6, C5, C12, N8

Br1: at (-0.813, -0.533, -2.894)
H2: at (-1.026, 1.982, -1.408)
H3: at (-2.125, 1.899, 1.935)
H4: at (-0.705, -2.159, -0.442)
H5: at (0.017, 1.165, 1.335)
C6: at (-0.984, -0.108, -0.981)
O7: at (1.941, -0.304, 0.501)
C8: at (1.198, -1.222, -0.315)
O9: at (-2.002, 1.579, 1.040)
H10: at (-0.341, 2.801, 0.763)
H11: at (1.572, -1.295, -1.331)
H12: at (-2.054, -0.148, -0.807)
H13: at (3.020, -2.135, 0.529)
H14: at (1.600, -2.031, 1.689)
C15: at (-0.633, 1.750, 0.682)
C16: at (-0.471, 1.305, -0.758)
C17: at (2.054, -1.705, 0.762)
H18: at (-0.534, -1.020, 0.890)
C19: at (-0.294, -1.188, -0.162)
H20: at (0.583, 1.369, -1.027)

Bonds of each atom but hydrogen, with their lengths:
Br1: C6 1.967
C6: Br1 1.967, H12 1.085, C16 1.520, C19 1.521
O7: C8 1.435, C17 1.430
C8: O7 1.435, H11 1.085, C17 1.458, C19 1.500
O9: H3 0.958, C15 1.425
C15: H5 1.091, O9 1.425, H10 1.094, C16 1.516
C16: H2 1.090, C6 1.520, C15 1.516, H20 1.090
C17: O7 1.430, C8 1.458, H13 1.083, H14 1.082
C19: H4 1.091, C6 1.521, C8 1.500, H18 1.092

SMILES: OCC[C@@H](Br)C[C@@H]1CO1

Atoms in the order of the SMILES: O9, C15, C16, C6, Br1, C19, C8, C17, O7

H1: at (1.333, -0.837, -1.611)
H2: at (0.207, 3.512, -0.635)
H3: at (-0.075, -2.779, 0.675)
H4: at (-1.108, -1.542, 1.356)
C5: at (-1.394, -1.878, -0.720)
N6: at (-1.599, 3.162, 1.900)
H7: at (-2.901, -2.804, -1.326)
C8: at (-0.487, -1.786, 0.493)
O9: at (-1.283, -1.235, -1.728)
H10: at (-0.625, 0.651, 1.191)
H11: at (2.527, -0.616, -0.311)
C12: at (0.457, 2.985, 0.288)
C13: at (-0.691, 3.098, 1.187)
H14: at (1.668, 1.437, -0.692)
O15: at (-2.361, -2.796, -0.526)
H16: at (1.286, 3.529, 0.743)
C17: at (0.220, 0.500, 0.528)
N18: at (0.572, -0.826, 0.365)
C19: at (0.842, 1.559, -0.006)
C20: at (1.610, -1.132, -0.595)
H21: at (1.802, -2.203, -0.577)

Bonds of each atom but hydrogen, with their lengths:
C5: C8 1.517, O9 1.201, O15 1.347
N6: C13 1.156
C8: H3 1.090, H4 1.091, C5 1.517, N18 1.435
O9: C5 1.201
C12: H2 1.092, C13 1.462, H16 1.091, C19 1.506
C13: N6 1.156, C12 1.462
O15: C5 1.347, H7 0.965
C17: H10 1.085, N18 1.382, C19 1.339
N18: C8 1.435, C17 1.382, C20 1.447
C19: C12 1.506, H14 1.081, C17 1.339
C20: H1 1.094, H11 1.090, N18 1.447, H21 1.088

Double bonds: C5=O9, C17=C19
Triple bond: N6#C13

SMILES: CN(/C=C/CC#N)CC(=O)O

Atoms in the order of the SMILES: C20, N18, C17, C19, C12, C13, N6, C8, C5, O9, O15

C1: at (0.134, -0.054, 1.109)
O2: at (2.182, -1.258, 1.464)
H3: at (0.186, -1.264, -1.936)
C4: at (0.990, -1.289, 1.302)
C5: at (-0.987, 0.674, -2.132)
H6: at (-1.285, -1.150, -0.953)
H7: at (1.203, 0.597, -0.635)
H8: at (-1.697, 1.465, -0.213)
H9: at (1.643, 1.053, 1.809)
H10: at (0.908, -3.153, 1.313)
C11: at (-0.468, -0.582, -1.398)
H12: at (-0.893, -0.258, 1.409)
F13: at (0.481, 0.646, 3.258)
H14: at (-0.288, 0.999, -2.900)
C15: at (0.174, 0.360, -0.354)
N16: at (0.625, 1.061, 1.894)
H17: at (-0.407, 2.481, -0.880)
H18: at (-1.986, 0.633, -2.556)
O19: at (0.280, -2.426, 1.220)
C20: at (-0.793, 1.468, -0.822)

Bonds of each atom but hydrogen, with their lengths:
C1: C4 1.515, H12 1.089, C15 1.521, N16 1.449
O2: C4 1.203
C4: C1 1.515, O2 1.203, O19 1.343
C5: C11 1.545, H14 1.088, H18 1.086, C20 1.544
C11: H3 1.087, C5 1.545, H6 1.090, C15 1.546
F13: N16 1.433
C15: C1 1.521, H7 1.093, C11 1.546, C20 1.543
N16: C1 1.449, H9 1.022, F13 1.433
O19: C4 1.343, H10 0.965
C20: C5 1.544, H8 1.090, C15 1.543, H17 1.086

Double bond: O2=C4

SMILES: O=C(O)[C@@H](NF)C1CCC1

Atoms in the order of the SMILES: O2, C4, O19, C1, N16, F13, C15, C20, C5, C11

H1: at (0.887, 0.657, -3.380)
C2: at (-0.752, -1.466, -1.170)
O3: at (0.868, -0.884, 2.095)
C4: at (-0.434, 1.208, 1.399)
H5: at (-0.703, 1.106, 3.976)
H6: at (-1.514, -1.060, -0.502)
C7: at (0.844, 0.461, -0.677)
H8: at (-1.245, -2.010, -1.973)
B9: at (0.107, 0.192, 2.448)
O10: at (-0.176, 0.331, 3.782)
H11: at (-0.160, -2.166, -0.578)
H12: at (-1.158, 1.936, 1.760)
H13: at (1.112, -1.396, 2.869)
H14: at (1.397, -0.190, -0.002)
H15: at (1.554, 1.114, -1.189)
H16: at (-0.278, -0.732, -3.746)
H17: at (-0.602, 2.087, -0.491)
C18: at (0.118, -0.371, -1.707)
C19: at (-0.116, 1.315, 0.099)
C20: at (0.248, -0.134, -3.013)

Bonds of each atom but hydrogen, with their lengths:
C2: H6 1.092, H8 1.088, H11 1.091, C18 1.498
O3: B9 1.364, H13 0.960
C4: B9 1.557, H12 1.088, C19 1.343
C7: H14 1.089, H15 1.092, C18 1.510, C19 1.501
B9: O3 1.364, C4 1.557, O10 1.371
O10: H5 0.957, B9 1.371
C18: C2 1.498, C7 1.510, C20 1.334
C19: C4 1.343, C7 1.501, H17 1.086
C20: H1 1.081, H16 1.082, C18 1.334

Double bonds: C4=C19, C18=C20

SMILES: C=C(C)C/C=C\B(O)O

Atoms in the order of the SMILES: C20, C18, C2, C7, C19, C4, B9, O3, O10

H1: at (-0.007, -0.174, -0.467)
C2: at (-0.780, 0.052, 0.256)
H3: at (-2.231, 1.004, -3.469)
C4: at (3.193, 0.266, 1.567)
N5: at (-2.577, -0.281, -1.354)
C6: at (-0.463, 0.372, 1.516)
H7: at (-0.730, -1.972, -3.407)
O8: at (-1.131, -1.821, -2.549)
C9: at (-2.179, -0.014, -0.180)
O10: at (-1.697, 0.216, -3.582)
H11: at (3.813, 0.068, 0.700)
H12: at (3.408, 1.249, 1.978)
O13: at (1.843, 0.210, 1.094)
B14: at (-1.769, -0.619, -2.502)
O15: at (1.181, 0.700, 3.185)
C16: at (0.919, 0.448, 2.034)
H17: at (-2.919, 0.193, 0.596)
H18: at (3.353, -0.484, 2.336)
H19: at (-1.227, 0.589, 2.251)

Bonds of each atom but hydrogen, with their lengths:
C2: H1 1.082, C6 1.338, C9 1.467
C4: H11 1.084, H12 1.087, O13 1.432, H18 1.086
N5: C9 1.268, B14 1.444
C6: C2 1.338, C16 1.478, H19 1.082
O8: H7 0.959, B14 1.362
C9: C2 1.467, N5 1.268, H17 1.092
O10: H3 0.959, B14 1.367
O13: C4 1.432, C16 1.339
B14: N5 1.444, O8 1.362, O10 1.367
O15: C16 1.207
C16: C6 1.478, O13 1.339, O15 1.207

Double bonds: C2=C6, N5=C9, O15=C16

SMILES: COC(=O)/C=C/C=N\B(O)O

Atoms in the order of the SMILES: C4, O13, C16, O15, C6, C2, C9, N5, B14, O10, O8

C1: at (0.209, -1.927, -1.414)
N2: at (1.178, -1.147, -0.651)
C3: at (-0.341, 0.160, 0.818)
H4: at (-2.163, 3.529, -0.196)
H5: at (0.599, -2.931, -1.570)
H6: at (1.470, -1.481, 1.358)
H7: at (2.807, -2.030, -1.613)
H8: at (1.719, -1.170, 3.077)
H9: at (-0.733, -1.999, -0.878)
O10: at (-2.573, 0.495, -0.556)
H11: at (-1.053, -0.655, 0.688)
H12: at (0.140, 0.611, -1.220)
H13: at (-3.012, 3.003, 1.247)
H14: at (0.008, -1.470, -2.393)
C15: at (0.649, 0.178, -0.348)
C16: at (-2.174, 1.427, 0.096)
O17: at (-1.048, 1.393, 0.835)
H18: at (3.156, -0.488, -0.820)
H19: at (1.478, 0.837, -0.086)
C20: at (0.324, 0.002, 2.187)
H21: at (-3.761, 2.760, -0.355)
C22: at (-2.832, 2.767, 0.201)
O23: at (0.039, 0.694, 3.140)
N24: at (1.222, -1.011, 2.220)
H25: at (2.273, -0.513, -2.361)
C26: at (2.418, -1.035, -1.404)

Bonds of each atom but hydrogen, with their lengths:
C1: N2 1.459, H5 1.088, H9 1.086, H14 1.099
N2: C1 1.459, C15 1.459, C26 1.455
C3: H11 1.090, C15 1.530, O17 1.421, C20 1.530
O10: C16 1.205
C15: N2 1.459, C3 1.530, H12 1.099, H19 1.091
C16: O10 1.205, O17 1.347, C22 1.497
O17: C3 1.421, C16 1.347
C20: C3 1.530, O23 1.212, N24 1.354
C22: H4 1.089, H13 1.087, C16 1.497, H21 1.083
O23: C20 1.212
N24: H6 1.013, H8 1.003, C20 1.354
C26: N2 1.455, H7 1.089, H18 1.089, H25 1.100

Double bonds: O10=C16, C20=O23

SMILES: CC(=O)O[C@@H](CN(C)C)C(N)=O

Atoms in the order of the SMILES: C22, C16, O10, O17, C3, C15, N2, C1, C26, C20, N24, O23

H1: at (0.623, -2.067, -1.350)
H2: at (1.994, 0.452, 1.737)
C3: at (-1.763, 0.709, -1.536)
H4: at (-3.796, 0.703, -0.533)
C5: at (0.377, -1.271, -0.649)
C6: at (0.857, 0.992, 0.016)
O7: at (0.845, 2.200, 0.015)
C8: at (1.105, 0.100, 1.211)
H9: at (-0.677, -1.368, -0.385)
H10: at (-1.550, -0.311, 1.861)
C11: at (-2.843, 0.699, -0.998)
Si12: at (-0.312, 0.233, 2.451)
H13: at (1.585, 0.125, -1.753)
C14: at (-0.436, 0.701, -2.149)
C15: at (0.628, 0.121, -1.219)
H16: at (2.283, -1.509, 0.354)
H17: at (0.051, -0.582, 3.629)
H18: at (-0.515, 1.635, 2.852)
H19: at (-0.470, 0.129, -3.077)
H20: at (-0.156, 1.724, -2.401)
C21: at (1.242, -1.314, 0.620)
H22: at (0.929, -2.103, 1.303)

Bonds of each atom but hydrogen, with their lengths:
C3: C11 1.207, C14 1.462
C5: H1 1.089, H9 1.091, C15 1.525, C21 1.536
C6: O7 1.208, C8 1.512, C15 1.528
O7: C6 1.208
C8: H2 1.091, C6 1.512, Si12 1.888, C21 1.539
C11: C3 1.207, H4 1.060
Si12: C8 1.888, H10 1.475, H17 1.478, H18 1.472
C14: C3 1.462, C15 1.528, H19 1.091, H20 1.090
C15: C5 1.525, C6 1.528, H13 1.096, C14 1.528
C21: C5 1.536, C8 1.539, H16 1.092, H22 1.089

Double bond: C6=O7
Triple bond: C3#C11

SMILES: C#CC[C@@H]1CC[C@H]([SiH3])C1=O

Atoms in the order of the SMILES: C11, C3, C14, C15, C5, C21, C8, Si12, C6, O7